Conformers (calculated, isolated molecules, atoms numbered as in the SMILES, hydrogens last, ±0.4 kJ/mol)

FC(F)(F)O[C@H](Cl)CS:

{"conformer": "1", "shape": "F1-C2-O5-C6 58°; C2-O5-C6-Cl7 -93°; O5-C6-C8-S9 -69°; C6-C8-S9-H13 66°", "delta_e_kj_per_mol": 0.0}
{"conformer": "2", "shape": "F1-C2-O5-C6 177°; C2-O5-C6-Cl7 -96°; O5-C6-C8-S9 -172°; C6-C8-S9-H13 -66°", "delta_e_kj_per_mol": 2.6}
{"conformer": "3", "shape": "F1-C2-O5-C6 -62°; C2-O5-C6-Cl7 -94°; O5-C6-C8-S9 -67°; C6-C8-S9-H13 -79°", "delta_e_kj_per_mol": 4.7}
{"conformer": "4", "shape": "F1-C2-O5-C6 177°; C2-O5-C6-Cl7 -96°; O5-C6-C8-S9 -175°; C6-C8-S9-H13 77°", "delta_e_kj_per_mol": 8.5}
{"conformer": "5", "shape": "F1-C2-O5-C6 -164°; C2-O5-C6-Cl7 83°; O5-C6-C8-S9 -165°; C6-C8-S9-H13 -67°", "delta_e_kj_per_mol": 13.4}

C[C@H]1CCC[C@H]([C@H](CO)NC=O)C1:

{"conformer": "1", "shape": "C5-C6-C7-C8 -174°; C6-C7-C8-O9 -169°; C7-C8-O9-H28 -32°; C6-C7-N10-C11 -151°; C7-N10-C11-O12 -1°; C1 on C2 axial; C7 on C6 equatorial; hydrogen bond O9-H···O12 2.06 Å", "delta_e_kj_per_mol": 0.0}
{"conformer": "2", "shape": "C5-C6-C7-C8 -68°; C6-C7-C8-O9 -78°; C7-C8-O9-H28 -171°; C6-C7-N10-C11 -81°; C7-N10-C11-O12 -2°; C1 on C2 axial; C7 on C6 equatorial", "delta_e_kj_per_mol": 3.5}
{"conformer": "3", "shape": "C5-C6-C7-C8 -175°; C6-C7-C8-O9 84°; C7-C8-O9-H28 74°; C6-C7-N10-C11 -158°; C7-N10-C11-O12 -1°; C1 on C2 axial; C7 on C6 equatorial", "delta_e_kj_per_mol": 7.1}
{"conformer": "4", "shape": "C5-C6-C7-C8 -64°; C6-C7-C8-O9 -178°; C7-C8-O9-H28 -179°; C6-C7-N10-C11 -70°; C7-N10-C11-O12 10°; C1 on C2 axial; C7 on C6 equatorial", "delta_e_kj_per_mol": 7.3}
{"conformer": "5", "shape": "C5-C6-C7-C8 -67°; C6-C7-C8-O9 172°; C7-C8-O9-H28 55°; C6-C7-N10-C11 -103°; C7-N10-C11-O12 170°; C1 on C2 axial; C7 on C6 equatorial", "delta_e_kj_per_mol": 9.7}

C[C@H]1CCC[C@@H]([C@@H](CO)NC=O)C1:

{"conformer": "1", "shape": "C5-C6-C7-C8 177°; C6-C7-C8-O9 40°; C7-C8-O9-H28 57°; C6-C7-N10-C11 -74°; C7-N10-C11-O12 -6°; C1 on C2 equatorial; C7 on C6 equatorial; hydrogen bond O9-H···O12 1.84 Å", "delta_e_kj_per_mol": 0.0}
{"conformer": "2", "shape": "C5-C6-C7-C8 -60°; C6-C7-C8-O9 -146°; C7-C8-O9-H28 -52°; C6-C7-N10-C11 173°; C7-N10-C11-O12 5°; C1 on C2 equatorial; C7 on C6 equatorial; hydrogen bond O9-H···O12 1.88 Å", "delta_e_kj_per_mol": 5.6}
{"conformer": "3", "shape": "C5-C6-C7-C8 -79°; C6-C7-C8-O9 49°; C7-C8-O9-H28 65°; C6-C7-N10-C11 -94°; C7-N10-C11-O12 -3°; C1 on C2 equatorial; C7 on C6 equatorial; hydrogen bond O9-H···O12 1.83 Å", "delta_e_kj_per_mol": 8.7}
{"conformer": "4", "shape": "C5-C6-C7-C8 173°; C6-C7-C8-O9 56°; C7-C8-O9-H28 74°; C6-C7-N10-C11 152°; C7-N10-C11-O12 5°; C1 on C2 equatorial; C7 on C6 equatorial", "delta_e_kj_per_mol": 9.8}
{"conformer": "5", "shape": "C5-C6-C7-C8 -61°; C6-C7-C8-O9 -54°; C7-C8-O9-H28 -162°; C6-C7-N10-C11 151°; C7-N10-C11-O12 0°; C1 on C2 equatorial; C7 on C6 equatorial", "delta_e_kj_per_mol": 13.2}

C/N=C(/CBr)S(C)(=O)=O:

{"conformer": "1", "shape": "N2-C3-C4-Br5 101°; N2-C3-S6-C7 -76°", "delta_e_kj_per_mol": 0.0}
{"conformer": "2", "shape": "N2-C3-C4-Br5 -101°; N2-C3-S6-C7 171°", "delta_e_kj_per_mol": 8.3}
{"conformer": "3", "shape": "N2-C3-C4-Br5 -101°; N2-C3-S6-C7 -63°", "delta_e_kj_per_mol": 9.0}

C#C[C@]1(/C=N/O)C[C@H](N)CCC[C@@](C(=O)OC)([P@@](C)C[N+](=O)[O-])C1:

{"conformer": "1", "shape": "C2-C3-C4-N5 -119°; C4-N5-O6-H27 -179°; C7-C8-N9-H31 -62°; C12-C13-C14-O15 -135°; C13-C14-O16-C17 176°", "delta_e_kj_per_mol": 0.0}
{"conformer": "2", "shape": "C2-C3-C4-N5 -114°; C4-N5-O6-H27 -179°; C7-C8-N9-H31 179°; C12-C13-C14-O15 -2°; C13-C14-O16-C17 -179°", "delta_e_kj_per_mol": 0.2}
{"conformer": "3", "shape": "C2-C3-C4-N5 -119°; C4-N5-O6-H27 179°; C7-C8-N9-H31 55°; C12-C13-C14-O15 -147°; C13-C14-O16-C17 178°", "delta_e_kj_per_mol": 5.8}
{"conformer": "4", "shape": "C2-C3-C4-N5 -118°; C4-N5-O6-H27 178°; C7-C8-N9-H31 55°; C12-C13-C14-O15 38°; C13-C14-O16-C17 -177°", "delta_e_kj_per_mol": 6.3}
{"conformer": "5", "shape": "C2-C3-C4-N5 125°; C4-N5-O6-H27 179°; C7-C8-N9-H31 53°; C12-C13-C14-O15 -170°; C13-C14-O16-C17 179°", "delta_e_kj_per_mol": 10.2}

C#C[C@]1(/C=N/O)C[C@@H](N)CCC[C@](C(=O)OC)([P@@](C)C[N+](=O)[O-])C1:

{"conformer": "1", "shape": "C2-C3-C4-N5 -131°; C4-N5-O6-H27 -175°; C7-C8-N9-H31 60°; C12-C13-C14-O15 172°; C13-C14-O16-C17 180°", "delta_e_kj_per_mol": 0.0}
{"conformer": "2", "shape": "C2-C3-C4-N5 -136°; C4-N5-O6-H27 -179°; C7-C8-N9-H31 60°; C12-C13-C14-O15 -15°; C13-C14-O16-C17 179°", "delta_e_kj_per_mol": 1.6}
{"conformer": "3", "shape": "C2-C3-C4-N5 -123°; C4-N5-O6-H27 -179°; C7-C8-N9-H31 -60°; C12-C13-C14-O15 -5°; C13-C14-O16-C17 177°", "delta_e_kj_per_mol": 9.1}
{"conformer": "4", "shape": "C2-C3-C4-N5 -128°; C4-N5-O6-H27 -178°; C7-C8-N9-H31 179°; C12-C13-C14-O15 -35°; C13-C14-O16-C17 177°", "delta_e_kj_per_mol": 23.0}
{"conformer": "5", "shape": "C2-C3-C4-N5 34°; C4-N5-O6-H27 176°; C7-C8-N9-H31 179°; C12-C13-C14-O15 -14°; C13-C14-O16-C17 178°", "delta_e_kj_per_mol": 26.0}